# Fish of single atoms of Be, Be15, calculated

Start (Å):
Be 4.62 0.07 0.13
Be 3.10 0.74 0.03
Be 1.66 1.35 0.02
Be 0.32 2.09 -0.03
Be -1.06 1.49 0.06
Be -2.16 0.41 0.13
Be -3.38 -0.70 -0.03
Be -4.42 -1.57 -0.02
Be -4.47 0.01 -0.03
Be -4.57 1.67 -0.00
Be -3.56 0.62 0.07
Be -0.91 -1.42 0.03
Be 0.27 -2.08 0.05
Be 1.69 -1.39 -0.04
Be 2.99 -0.68 -0.09

Relaxed: Be15
Energy released: 50.0 eV, ±2%

---

# House of single atoms of Li, Li16

Start (Å):
Li (-3.49, -0.13, 0.03); Li (-1.82, 0.01, 0.02); Li (-0.12, -0.04, 0.04); Li (1.41, -0.05, -0.07); Li (2.97, -0.06, 0.03); Li (3.50, 1.19, -0.07); Li (3.58, 2.65, -0.02); Li (3.49, 4.44, -0.11); Li (2.44, 5.72, 0.01); Li (1.39, 6.75, -0.05); Li (0.21, 7.93, 0.05); Li (-1.03, 7.12, 0.02); Li (-2.20, 6.05, 0.06); Li (-3.33, 4.75, -0.04); Li (-3.54, 3.31, -0.00); Li (-3.48, 1.61, -0.04)

Relaxed: Li16
Energy released: 868 kcal/mol, ±2%

Heated to 2200 K, 1.5 ps at each temperature: Li7, Li3, 2 Li2 and 2 Li

---

# Pair of linked rings of single atoms of C and H, C12H12

Start (Å):
H 1.79 0.02 0.07
C 1.56 0.91 -0.03
C 0.82 1.47 -0.08
C -0.02 1.72 0.01
H -0.78 1.58 0.02
C -1.55 0.84 0.07
C -1.64 -0.06 -0.01
H -1.55 -0.79 0.01
C -0.80 -1.64 -0.07
H 0.02 -1.65 0.03
C 0.82 -1.46 -0.03
H 1.55 -0.91 0.04
H 3.56 -0.02 -0.02
C 3.29 0.08 0.96
C 2.65 -0.03 1.43
C 1.77 0.06 1.76
H 0.94 0.12 1.57
H 0.23 -0.04 0.78
H 0.14 0.05 -0.05
H 0.32 0.10 -0.82
C 0.89 0.01 -1.54
C 1.73 0.03 -1.71
H 2.69 -0.00 -1.51
H 3.37 -0.04 -0.87

Relaxed: C3H3, C3H, 3 C2H2 and H2 (hydrogen)
Energy released: 3102 kcal/mol, ±2%

Heated to 2200 K, 1.5 ps at each temperature: C6H4, 3 C2H2 and H2 (hydrogen)

---

# Spring of single atoms of S, S25

Start (Å):
S (2.88, -0.12, 0.05); S (2.25, 1.74, 0.42); S (0.92, 2.75, 0.75); S (-1.06, 2.73, 1.04); S (-2.46, 1.43, 1.48); S (-2.74, -0.30, 1.90); S (-2.06, -2.00, 2.32); S (-0.63, -2.83, 2.67); S (1.30, -2.55, 3.11); S (2.61, -1.28, 3.55); S (2.89, 0.56, 3.81); S (1.96, 2.10, 4.28); S (0.36, 2.87, 4.66); S (-1.51, 2.42, 5.04); S (-2.74, 1.06, 5.39); S (-2.70, -0.70, 5.71); S (-1.70, -2.35, 6.12); S (0.01, -2.92, 6.57); S (1.82, -2.32, 6.92); S (2.58, -0.80, 7.40); S (2.70, 0.99, 7.88); S (1.58, 2.42, 8.09); S (-0.26, 2.87, 8.55); S (-1.80, 2.19, 8.81); S (-2.88, 0.77, 9.17)

Relaxed: S16, S3 and 3 S2
Energy released: 715 kcal/mol, ±2%

Relaxed positions (Å):
S (0.70, 1.47, 1.38); S (2.31, 2.52, 1.48); S (-0.68, 2.70, 0.33); S (-2.20, 1.40, 0.03); S (-3.48, 1.59, 1.62); S (-2.81, 0.28, 3.04); S (-0.61, -2.41, 3.06); S (0.02, -4.09, 3.63); S (2.62, -1.20, 2.46); S (3.97, -1.94, 3.60); S (4.30, -1.03, 5.26); S (2.28, 1.94, 5.00); S (1.63, 3.75, 5.01); S (-1.49, 1.34, 4.21); S (-2.61, 2.31, 5.62); S (-3.09, 0.89, 7.03); S (-2.06, -2.29, 5.44); S (-1.37, -3.99, 5.85); S (1.13, -3.05, 5.80); S (0.50, -1.33, 5.37); S (2.36, 1.25, 7.08); S (2.06, 2.91, 8.15); S (0.04, 3.33, 8.04); S (-0.90, 1.96, 9.23); S (-1.32, 0.42, 7.94)

Heated to 2200 K, 1.5 ps at each temperature: S11, 3 S4 and S2